Distorted molecules, calculated positions (Å) and forces (eV/Å, ±0.009). Atoms in the order of the SMILES, hydrogens last

CCSSCC(=O)OC

Energy above the relaxed shape: 0.81 eV

C1: at (0.04, 1.19, -2.44); force (0.00, -0.03, -0.02)
C2: at (1.03, 1.55, -1.35); force (0.09, -0.01, -0.07)
S3: at (0.36, 2.66, -0.08); force (0.50, 0.77, -0.68)
S4: at (-1.36, 1.86, 0.44); force (1.14, -1.98, 2.46)
C5: at (-0.47, 0.62, 2.01); force (-1.20, 0.28, -0.75)
C6: at (0.04, -0.67, 1.44); force (-0.42, 0.55, -0.28)
O7: at (1.16, -0.84, 1.00); force (0.14, -0.05, 0.02)
O8: at (-0.91, -1.60, 1.43); force (-0.02, -0.08, -0.01)
C9: at (-0.52, -2.84, 0.82); force (-0.03, -0.01, 0.05)
H10: at (-0.82, 0.67, -2.02); force (0.04, 0.01, -0.04)
H11: at (0.51, 0.54, -3.17); force (0.01, 0.01, 0.02)
H12: at (-0.31, 2.09, -2.95); force (0.00, 0.01, 0.00)
H13: at (1.87, 2.12, -1.75); force (-0.02, -0.02, 0.00)
H14: at (1.44, 0.67, -0.85); force (-0.04, -0.02, 0.01)
H15: at (-1.26, 0.44, 2.73); force (-0.10, 0.11, -0.20)
H16: at (0.35, 1.18, 2.46); force (-0.13, 0.43, -0.47)
H17: at (0.33, -3.27, 1.34); force (0.00, -0.01, 0.00)
H18: at (-0.26, -2.68, -0.22); force (0.01, 0.00, -0.03)
H19: at (-1.39, -3.49, 0.90); force (0.02, 0.01, 0.00)

COC(=O)C[C@@H](CO)N=O

Energy above the relaxed shape: 4.83 eV

C1: at (1.00, -2.00, 2.25); force (-3.47, -4.60, -7.58)
O2: at (1.27, -1.14, 1.12); force (0.71, -0.45, -0.28)
C3: at (0.47, -0.09, 0.93); force (2.12, -0.79, 1.28)
O4: at (-0.44, 0.10, 1.67); force (-1.89, 0.76, 0.56)
C5: at (0.99, 0.75, -0.16); force (-4.76, 0.91, -1.37)
C6: at (-0.15, 0.55, -1.28); force (2.13, -1.73, -4.03)
C7: at (-1.68, 0.96, -1.27); force (5.10, -0.16, 6.93)
O8: at (-2.28, 0.03, -0.49); force (-1.06, -0.79, 6.51)
N9: at (0.21, 1.19, -2.57); force (5.78, 3.52, 1.13)
O10: at (1.49, 2.08, -2.46); force (-5.82, -4.08, -0.26)
H11: at (-0.10, -2.45, 2.10); force (2.40, 0.87, 0.43)
H12: at (1.01, -1.50, 3.04); force (0.25, 4.21, 6.89)
H13: at (1.71, -2.79, 2.19); force (0.43, -0.30, 0.03)
H14: at (0.73, 1.81, 0.00); force (1.36, -0.31, 0.65)
H15: at (1.94, 0.43, -0.48); force (0.63, 0.26, -0.47)
H16: at (-0.22, -0.57, -1.66); force (0.24, 1.84, 0.89)
H17: at (-1.66, 1.90, -0.81); force (-0.79, 1.86, -0.14)
H18: at (-2.07, 0.77, -2.11); force (-2.39, -0.02, -6.95)
H19: at (-2.01, 0.24, 0.57); force (-1.00, -1.01, -4.22)

O=CC[C@@H](F)c1ccco1

Energy above the relaxed shape: 1.36 eV

O1: at (-2.39, -0.24, -1.05); force (-2.83, -9.22, 1.41)
C2: at (-1.83, 0.70, -1.23); force (-2.37, 12.11, -1.23)
C3: at (-0.51, 1.19, -1.44); force (2.90, -1.18, -0.13)
C4: at (0.40, 0.00, -1.23); force (0.98, 0.18, -0.09)
F5: at (1.65, 0.33, -1.77); force (0.18, -0.12, -0.03)
C6: at (0.56, -0.39, 0.18); force (0.01, 0.02, 0.02)
C7: at (0.56, -1.59, 0.81); force (-0.01, -0.04, -0.01)
C8: at (0.81, -1.32, 2.20); force (0.00, -0.01, 0.00)
C9: at (0.94, 0.02, 2.29); force (0.01, 0.04, 0.03)
O10: at (0.79, 0.61, 1.08); force (-0.01, 0.00, -0.03)
H11: at (-2.65, 1.73, -1.28); force (1.82, -1.51, 0.00)
H12: at (-0.39, 1.56, -2.46); force (-0.28, -0.09, 0.04)
H13: at (-0.23, 2.01, -0.78); force (-0.41, -0.14, 0.07)
H14: at (0.03, -0.87, -1.78); force (0.01, -0.02, -0.03)
H15: at (0.40, -2.55, 0.35); force (0.00, 0.01, 0.01)
H16: at (0.87, -2.03, 3.00); force (0.00, 0.00, 0.00)
H17: at (1.13, 0.68, 3.12); force (-0.01, -0.02, -0.02)

CC#C/C=C\COO

Energy above the relaxed shape: 0.26 eV

C1: at (1.52, -2.21, 1.39); force (-0.19, -1.37, 0.34)
C2: at (1.25, -1.11, 0.51); force (-0.41, 1.95, -1.12)
C3: at (1.02, -0.13, -0.19); force (0.12, -0.62, -0.08)
C4: at (0.79, 0.98, -1.11); force (0.60, -0.96, 1.41)
C5: at (-0.41, 1.52, -1.33); force (2.00, 2.11, -2.02)
C6: at (-1.73, 1.15, -0.91); force (-3.16, -0.82, -0.33)
O7: at (-1.87, 0.06, -0.02); force (0.20, 0.20, 0.09)
O8: at (-1.44, 0.59, 1.27); force (0.78, -0.64, -0.12)
H9: at (1.59, -3.15, 0.81); force (0.17, 0.45, 0.22)
H10: at (0.70, -2.39, 2.10); force (0.11, 0.23, -0.10)
H11: at (2.43, -2.06, 1.95); force (0.10, -0.05, -0.01)
H12: at (1.70, 1.43, -1.49); force (-0.43, -0.05, -0.13)
H13: at (-0.38, 2.41, -2.04); force (-0.28, -1.16, 0.99)
H14: at (-2.28, 2.00, -0.47); force (0.33, 0.02, -0.17)
H15: at (-2.35, 0.83, -1.81); force (0.75, 0.31, 0.89)
H16: at (-0.54, 0.19, 1.28); force (-0.68, 0.41, 0.15)